## Enthalpies of isomers, calculated (gas phase, 298.15 K)

### C11H9N3O (±0.03 eV)

isomer,enthalpy above the lowest of these (eV)
NC(=O)c1ccc(-c2ccccc2)nn1,0.000
C=Cc1ccccc1/C=N/c1ncno1,1.897

### C7H14N4OSSi (±0.03 eV)

isomer,enthalpy above the lowest of these (eV)
CSc1nnn([Si](C)(C)CC(C)=O)n1,0.000
CC(=O)N[C@H](c1nnns1)[Si](C)(C)C,0.234

### C11H10N2O3 (±0.011 eV)

isomer,enthalpy above the lowest of these (eV)
C#CCC/C(=N\O)c1ccc([N+](=O)[O-])cc1,0.000
C#CCC/C(=N/O)c1ccc([N+](=O)[O-])cc1,0.088